# Acidities (computed, isolated molecules, 298.15 K, from a machine-learned potential, ±0.6 kcal/mol)

## O=c1cc(S)[nH]c(=O)[nH]1

ion formed: atom; deprotonation enthalpy (kcal/mol)
- O=c1cc([S-])[nH]c(=O)[nH]1: S; 312.3
- O=c1cc(S)[n-]c(=O)[nH]1: N; 326.4
- O=c1cc(S)[nH]c(=O)[n-]1: N; 342.9

## CC(C)OC(N(CCl)c1ncon1)S(=O)(=O)Nc1ccnnn1

- CC(C)OC(N(CCl)c1ncon1)S(=O)(=O)[N-]c1ccnnn1: N; 314.1
- CC(C)O[C-](N(CCl)c1ncon1)S(=O)(=O)Nc1ccnnn1: C; 341.2